**Reaction energies (calculated, gas phase, 298.15 K, ±0.03 eV)**

reaction	type	reaction enthalpy (eV)	ΔG (eV)	log10 K
FC(F)c1occc1Br + O[N+](=O)[O-] ⇌ O=[N+]([O-])c1coc(C(F)F)c1Br + O	nitration of the aromatic ring with nitric acid	-0.953	-0.895	15.1
FC(F)c1occc1Br + Cl ⇌ FC(F)c1occc1Cl + Br	exchange of bromine for chlorine	0.065	0.064	-1.1
FC(F)c1occc1Br + ClCl ⇌ FC(F)c1occ(Cl)c1Br + Cl	chlorination of the aromatic ring	-1.028	-1.006	17.0
FC(F)c1occc1Br + ClCl ⇌ FC(F)(Cl)c1occc1Br + Cl	chlorination of a saturated carbon	-1.162	-1.111	18.8
C=CC=CC=CB(O)O + [H][H] ⇌ CCC=CC=CB(O)O	hydrogenation of the C=C bond	-1.112	-0.751	12.7
C=CC=CC=CB(O)O + C=C ⇌ C=CC1C=CC(B(O)O)CC1	Diels-Alder reaction with ethylene	-1.340	-0.715	12.1
C=CC=CC=CB(O)O + Br ⇌ C=CC(Br)CC=CB(O)O	addition of hydrogen bromide to the C=C bond	-0.327	0.131	-2.2
C=CC=CC=CB(O)O + C=CC=C ⇌ C=CC=CC1CC=CCC1B(O)O	Diels-Alder reaction with 1,3-butadiene	-1.319	-0.660	11.2
NC(=O)c1cccc(O)n1 + O[N+](=O)[O-] ⇌ NC(=O)c1ccc([N+](=O)[O-])c(O)n1 + O	nitration of the aromatic ring with nitric acid	-1.193	-1.109	18.7
NC(=O)c1cccc(O)n1 + ClCl ⇌ NC(=O)c1cc(Cl)cc(O)n1 + Cl	chlorination of the aromatic ring	-1.240	-1.217	20.6
NC(=O)c1cccc(O)n1 + O ⇌ N + O=C(O)c1cccc(O)n1	hydrolysis of the C(=O)-N bond	0.165	0.187	-3.2
NC(=O)c1cccc(O)n1 + O[N+](=O)[O-] ⇌ NC(=O)c1nc(O)ccc1[N+](=O)[O-] + O	nitration of the aromatic ring with nitric acid	-0.852	-0.791	13.4
CC(=O)CC=C(O)Cc1ccc(N)cc1 + ClCl ⇌ CC(=O)CC=C(O)Cc1ccc(N)c(Cl)c1 + Cl	chlorination of the aromatic ring	-1.325	-1.283	21.7
CC(=O)CC=C(O)Cc1ccc(N)cc1 + O[N+](=O)[O-] ⇌ CC(=O)CC=C(O)Cc1ccc(N)cc1[N+](=O)[O-] + O	nitration of the aromatic ring with nitric acid	-1.304	-1.202	20.3
CC(=O)CC=C(O)Cc1ccc(N)cc1 + C#N ⇌ CC(O)(C#N)CC=C(O)Cc1ccc(N)cc1	addition of hydrogen cyanide to the carbonyl group	-0.475	0.045	-0.8
CC(=O)CC=C(O)Cc1ccc(N)cc1 + NO ⇌ CC(CC=C(O)Cc1ccc(N)cc1)=NO + O	oxime formation	-0.462	-0.375	6.3
CC(=O)NC1CC(=O)N(C(C)=O)C1 + ClCl ⇌ CC(=O)NC1CN(C(C)=O)C(=O)C1Cl + Cl	chlorination of a saturated carbon	-1.154	-1.119	18.9
CC(=O)NC1CC(=O)N(C(C)=O)C1 + ClCl ⇌ CC(=O)N1CC(NC(=O)CCl)CC1=O + Cl	chlorination of a saturated carbon	-1.155	-1.087	18.4
CC(=O)NC1CC(=O)N(C(C)=O)C1 + C ⇌ CC + CC(=O)NC1CC(=O)N(C=O)C1	exchange of groups with methane	0.378	0.337	-5.7
CC(=O)NC1CC(=O)N(C(C)=O)C1 + O ⇌ CC(=O)N1CC(N)CC1=O + CC(=O)O	hydrolysis of the C(=O)-N bond	0.188	0.145	-2.5
CC(C)c1coc(C2CC2)n1 + [H][H] ⇌ CC(C)c1coc(C(C)C)n1	opening of the three-membered ring with hydrogen	-1.592	-1.247	21.1
CC(C)c1coc(C2CC2)n1 + ClCl ⇌ CC(C)c1coc(C2(Cl)CC2)n1 + Cl	chlorination of a saturated carbon	-1.110	-1.070	18.1
CC(C)c1coc(C2CC2)n1 + [H][H] ⇌ CCCc1nc(C(C)C)co1	opening of the three-membered ring with hydrogen	-1.537	-1.196	20.2
CC(C)c1coc(C2CC2)n1 + C ⇌ CCC + Cc1coc(C2CC2)n1	exchange of groups with methane	0.181	0.098	-1.7
COC(=O)C(CO)N(C)c1nnsn1 + ClCl ⇌ COC(=O)C(Cl)(CO)N(C)c1nnsn1 + Cl	chlorination of a saturated carbon	-1.177	-1.121	18.9
COC(=O)C(CO)N(C)c1nnsn1 + O ⇌ CN(c1nnsn1)C(CO)C(=O)O + CO	hydrolysis of the C(=O)-O bond	0.224	0.151	-2.5
COC(=O)C(CO)N(C)c1nnsn1 + C ⇌ CCO + COC(=O)CN(C)c1nnsn1	exchange of groups with methane	0.154	0.019	-0.3
COC(=O)C(CO)N(C)c1nnsn1 + ClCl ⇌ COC(=O)C(CO)N(CCl)c1nnsn1 + Cl	chlorination of a saturated carbon	-1.346	-1.317	22.3
NC1CC(B(O)O)CCS1 + OO ⇌ NC1CC(B(O)O)CCS1=O + O	oxidation of the sulfur atom with hydrogen peroxide	-2.264	-2.234	37.8
NC1CC(B(O)O)CCS1 + ClCl ⇌ NC1(Cl)CC(B(O)O)CCS1 + Cl	chlorination of a saturated carbon	-1.345	-1.344	22.7
NC1CC(B(O)O)CCS1 + ClCl ⇌ NC1CC(Cl)(B(O)O)CCS1 + Cl	chlorination of a saturated carbon	-1.384	-1.373	23.2
CSC(C)(C)CO + C ⇌ CC + CSC(C)CO	exchange of groups with methane	0.242	0.184	-3.1
CSC(C)(C)CO + OO ⇌ CS(=O)C(C)(C)CO + O	oxidation of the sulfur atom with hydrogen peroxide	-2.305	-2.217	37.5
CSC(C)(C)CO + ClCl ⇌ CSC(C)(CO)CCl + Cl	chlorination of a saturated carbon	-1.156	-1.118	18.9
CSC(C)(C)CO + ClCl ⇌ CC(C)(CO)SCCl + Cl	chlorination of a saturated carbon	-1.133	-1.089	18.4